**Computed conformers (isolated molecules, atoms numbered as in the SMILES, hydrogens last, from a machine-learned potential, ±0.4 kJ/mol)**

Cc1ccc(/C=C\[C@@H]2C[C@H]2P(C)C)cc1:

conformer	shape	ΔE (kJ/mol)
1	C4-C5-C6-C7 143°; C6-C7-C8-C9 -157°; C9-C10-P11-C12 166°	0.00
2	C4-C5-C6-C7 -128°; C6-C7-C8-C9 154°; C9-C10-P11-C12 168°	6.55
3	C4-C5-C6-C7 49°; C6-C7-C8-C9 153°; C9-C10-P11-C12 -89°	6.67
4	C4-C5-C6-C7 -33°; C6-C7-C8-C9 -48°; C9-C10-P11-C12 166°	7.03
5	C4-C5-C6-C7 40°; C6-C7-C8-C9 106°; C9-C10-P11-C12 -87°	9.36

Cc1ccc(/C=C/[C@@H]2C[C@H]2S(C)(=O)=O)cc1:

conformer	shape	ΔE (kJ/mol)
1	C4-C5-C6-C7 174°; C6-C7-C8-C9 -149°; C9-C10-S11-C12 147°	0.00
2	C4-C5-C6-C7 170°; C6-C7-C8-C9 -24°; C9-C10-S11-C12 -81°	4.08
3	C4-C5-C6-C7 171°; C6-C7-C8-C9 -23°; C9-C10-S11-C12 -82°	4.22
4	C4-C5-C6-C7 -2°; C6-C7-C8-C9 -21°; C9-C10-S11-C12 148°	4.90
5	C4-C5-C6-C7 164°; C6-C7-C8-C9 -23°; C9-C10-S11-C12 148°	4.93

Cc1ccc(/C=C\[C@@H]2C[C@@H]2S(C)(=O)=O)cc1:

conformer	shape	ΔE (kJ/mol)
1	C4-C5-C6-C7 147°; C6-C7-C8-C9 -169°; C9-C10-S11-C12 -139°	0.00
2	C4-C5-C6-C7 146°; C6-C7-C8-C9 -167°; C9-C10-S11-C12 -139°	0.06
3	C4-C5-C6-C7 46°; C6-C7-C8-C9 -144°; C9-C10-S11-C12 -139°	3.70
4	C4-C5-C6-C7 -43°; C6-C7-C8-C9 -170°; C9-C10-S11-C12 91°	6.20
5	C4-C5-C6-C7 -44°; C6-C7-C8-C9 -171°; C9-C10-S11-C12 90°	6.29

Cc1ccc(/C=C/[C@@H]2C[C@@H]2[N+](=O)[O-])cc1:

conformer	shape	ΔE (kJ/mol)
1	C4-C5-C6-C7 -170°; C6-C7-C8-C9 -150°; C9-C10-N11-O12 164°	0.00
2	C4-C5-C6-C7 -11°; C6-C7-C8-C9 -18°; C9-C10-N11-O12 -8°	7.17
3	C4-C5-C6-C7 18°; C6-C7-C8-C9 -10°; C9-C10-N11-O12 -7°	7.57

Cc1ccc(/C=C/[C@@H]2C[C@H]2[N+](=O)[O-])cc1:

conformer	shape	ΔE (kJ/mol)
1	C4-C5-C6-C7 171°; C6-C7-C8-C9 -22°; C9-C10-N11-O12 -149°	0.00
2	C4-C5-C6-C7 176°; C6-C7-C8-C9 -23°; C9-C10-N11-O12 32°	0.01

Cc1ccc(/C=C\[C@@H]2C[C@H]2[N+](=O)[O-])cc1:

conformer	shape	ΔE (kJ/mol)
1	C4-C5-C6-C7 146°; C6-C7-C8-C9 -170°; C9-C10-N11-O12 28°	0.00
2	C4-C5-C6-C7 144°; C6-C7-C8-C9 -168°; C9-C10-N11-O12 -152°	0.02
3	C4-C5-C6-C7 32°; C6-C7-C8-C9 124°; C9-C10-N11-O12 38°	1.47
4	C4-C5-C6-C7 -36°; C6-C7-C8-C9 -47°; C9-C10-N11-O12 33°	4.13
5	C4-C5-C6-C7 145°; C6-C7-C8-C9 -45°; C9-C10-N11-O12 -149°	4.14